A distorted molecule, calculated positions (nm) and forces (kJ/mol/nm, ±9). Atoms in the order of the SMILES, hydrogens last

## CC(=O)[C@H]1O[C@@H]1c1ccc(C#N)cc1

Energy above the relaxed shape: 101.6 kJ/mol

atom x y z Fx Fy Fz
C1 -0.1474 0.2854 0.2525 -22 6 0
C2 -0.0329 0.2837 0.1555 15 0 -9
O3 0.0142 0.3835 0.1057 -7 -20 10
C4 0.0257 0.1503 0.1197 14 43 9
O5 -0.0117 0.0386 0.2001 -7 -9 -14
C6 -0.0602 0.0427 0.0665 6 1 38
C7 -0.0063 -0.0575 -0.0285 -34 -48 -91
C8 -0.0719 -0.0797 -0.1494 12 -5 -8
C9 -0.0215 -0.1711 -0.2407 -34 73 84
C10 0.0948 -0.2419 -0.2103 272 -221 -38
C11 0.1470 -0.3369 -0.3042 -1 -2 -2
N12 0.1891 -0.4136 -0.3801 -3 -1 -3
C13 0.1603 -0.2208 -0.0888 3357 -2075 920
C14 0.1096 -0.1288 0.0016 292 -140 138
H15 -0.1854 0.3867 0.2610 2 -15 -1
H16 -0.2268 0.2177 0.2207 17 11 6
H17 -0.1130 0.2496 0.3495 -1 5 -10
H18 0.1292 0.1529 0.0874 -2 -5 -2
H19 -0.1665 0.0629 0.0581 -2 -8 -5
H20 -0.1624 -0.0252 -0.1723 -10 6 -5
H21 -0.0717 -0.1884 -0.3348 15 -16 -1
H22 0.2765 -0.2937 -0.0589 -3857 2408 -1014
H23 0.1585 -0.1128 0.0967 -19 12 -3